## Calculated isomers (gas phase, 298.15 K)

### C12H14OS (±0.6 kcal/mol)

isomer: relative enthalpy (kcal/mol)
CSc1cc2ccc(C(C)C)cc2o1: 6.3
CC(C)(C)c1ccc2cc(S)oc2c1: 4.5
CSc1ccc2cc(C(C)C)oc2c1: 4.1
CC(C)(C)c1cc2ccc(S)cc2o1: 0.0

### C14H27O2PS (±0.3 kcal/mol)

CP(C)[C@@H]1CC[C@]2(S(C)(=O)=O)CCCCC[C@H]2C1: 1.7
CP(C)[C@@H]1CC[C@]2(S(C)(=O)=O)CCCCC[C@@H]2C1: 1.5
CP(C)[C@@H]1CC[C@@]2(S(C)(=O)=O)CCCCC[C@@H]2C1: 1.4
CP(C)[C@@H]1CC[C@@]2(S(C)(=O)=O)CCCCC[C@H]2C1: 0.0

### C4H8N2O3 (±0.4 kcal/mol)

CC[C@@H](C[N+](=O)[O-])N=O: 68.6
COC[C@@H](N=O)C(N)=O: 10.8
CC(=O)N[C@@H](CO)N=O: 0.0